Computed geometry (isolated molecules, Å, at the energy minimum)

25
C9H13NOSi
H -2.26 0.96 0.72
H -1.95 -0.45 1.75
C 0.16 -2.38 -1.21
H 0.80 -3.25 -1.08
H -1.34 -0.53 -3.61
Si 1.97 1.15 -0.01
C -1.48 -0.16 -1.51
H -2.11 0.70 -1.62
H 1.23 0.86 4.14
C -0.33 0.90 1.61
C -0.28 -1.69 -0.09
O 1.12 1.22 3.26
C -1.04 -0.86 -2.63
C 0.44 1.90 0.82
N -0.03 0.54 2.80
H 2.57 0.12 0.86
H 0.03 -2.00 0.90
C -1.51 0.21 1.00
H 1.62 0.55 -1.31
H 0.13 -2.51 -3.35
C -0.21 -1.97 -2.48
H -0.19 2.33 0.04
C -1.10 -0.57 -0.23
H 2.95 2.23 -0.24
H 0.79 2.70 1.47
SMILES: O/N=C(\C[SiH3])Cc1ccccc1

21
C7H12ClN
H -0.93 0.61 1.55
H -1.89 2.08 1.82
C -0.46 0.90 -1.14
C 0.29 -1.34 -0.30
H -2.27 -0.14 -0.38
H 0.90 -2.70 1.21
H 2.61 -1.03 1.16
H -1.38 2.82 -0.55
C -1.94 0.71 -0.95
H 3.05 -1.48 -0.34
H -0.17 1.38 -2.07
H -0.71 -1.74 -0.47
C 1.29 -2.31 0.27
C 0.53 -0.07 -0.61
C -1.22 1.81 -0.21
H -2.60 0.99 -1.76
H 1.36 -3.17 -0.40
H 1.53 0.33 -0.45
Cl 0.42 2.51 1.84
N 2.63 -1.82 0.52
C -1.05 1.65 1.27
SMILES: NC/C=C/[C@H]1C[C@H]1CCl

21
C7H12ClN
C 1.55 -0.07 -2.92
H -3.19 -0.86 3.13
H -2.43 1.08 1.80
H -2.71 -1.33 1.66
H 0.05 -1.05 -1.65
H 2.86 -0.38 -0.53
Cl 0.43 0.85 -3.98
H -1.08 1.46 -0.07
H 1.82 -0.97 -3.47
H 0.23 -0.47 1.91
C 0.91 -0.40 -1.61
N -2.38 -0.95 2.53
C -0.31 0.80 0.32
C -0.52 0.20 1.49
H 2.43 0.55 -2.78
C -1.77 0.36 2.30
H -1.51 0.78 3.28
H 1.54 -1.31 0.31
H 1.38 1.58 -0.80
C 0.89 0.65 -0.52
C 1.80 -0.54 -0.40
SMILES: NC/C=C/[C@H]1C[C@@H]1CCl

21
C7H12ClN
H -0.45 2.03 -1.82
H 3.10 -0.96 -0.47
C 0.05 -0.55 1.16
H -0.93 -1.90 -0.28
H 1.47 -1.35 -1.05
C -0.89 -0.86 0.04
C 0.98 -1.62 1.65
H -0.33 0.14 1.91
H -1.02 1.76 0.49
H 2.06 0.30 1.48
N -1.36 2.31 -1.48
H 0.94 -2.56 1.12
H -2.71 1.80 0.01
H -2.33 -0.33 -1.36
H 1.18 -1.69 2.70
H -2.02 2.13 -2.23
C 1.53 -0.44 0.90
Cl 2.04 0.90 -1.40
C -1.71 1.50 -0.31
C 2.07 -0.64 -0.48
C -1.68 0.02 -0.57
SMILES: NC/C=C\[C@H]1C[C@H]1CCl

17
C5H8O3S
O 0.25 0.38 0.04
S 0.65 -1.30 2.66
H -1.48 -1.81 1.80
H -1.99 0.28 -1.12
C -0.83 -0.96 1.67
C -1.84 -0.66 -0.58
H -1.34 -0.08 2.06
H 1.27 -0.14 2.40
C 0.78 0.54 -1.20
H 2.42 1.70 -0.51
C -0.54 -0.80 0.20
O -2.68 -1.53 -0.56
C 1.64 1.76 -1.26
O 0.56 -0.22 -2.10
H -0.00 -1.66 -0.19
H 2.09 1.84 -2.25
H 1.04 2.64 -1.05
SMILES: CC(=O)O[C@H](C=O)CS

22
C6H10O4S2
H -2.54 0.07 1.05
H -0.48 2.23 -2.40
C 1.81 -1.92 -0.75
C -0.56 2.18 -1.31
O -1.13 -0.35 -1.44
C -0.19 -0.77 1.52
H 2.14 -1.67 -1.75
O 2.18 0.39 -0.28
C 1.31 -0.88 1.55
S -1.23 -2.00 1.70
H -2.08 1.81 1.17
H 0.79 -2.32 -0.79
H 0.40 1.91 -0.87
O -0.51 0.52 1.28
H 1.59 -1.84 1.95
O -3.02 1.28 -1.44
C 1.82 -0.70 0.11
H 2.44 -2.69 -0.32
H 1.72 -0.06 2.15
H -0.95 3.11 -0.92
C -1.80 0.83 0.79
S -1.72 0.89 -1.00
SMILES: CC(=O)CC(=S)OCS(C)(=O)=O